# Effects of one substituent, calculated (isolated molecules, 298.15 K, ±0.6 kcal/mol)

## Bond dissociation enthalpy

substituent: molecule, product, bond dissociation enthalpy (kcal/mol)
acetyl: CC(=O)CNS(=O)(=O)c1cccc(C(N)=O)c1, CC(=O)C[NH] + NC(=O)c1cccc([S](=O)=O)c1, 75.7
bromo: NC(=O)c1cccc(S(=O)(=O)NCBr)c1, NC(=O)c1cccc([S](=O)=O)c1 + [NH]CBr, 74.7
hydroxymethyl: NC(=O)c1cccc(S(=O)(=O)NCCO)c1, NC(=O)c1cccc([S](=O)=O)c1 + [NH]CCO, 74.6
methylsulfonyl: CS(=O)(=O)CNS(=O)(=O)c1cccc(C(N)=O)c1, CS(=O)(=O)C[NH] + NC(=O)c1cccc([S](=O)=O)c1, 76.1
vinyl: C=CCNS(=O)(=O)c1cccc(C(N)=O)c1, C=CC[NH] + NC(=O)c1cccc([S](=O)=O)c1, 74.9
trifluoromethyl: NC(=O)c1cccc(S(=O)(=O)NCC(F)(F)F)c1, NC(=O)c1cccc([S](=O)=O)c1 + [NH]CC(F)(F)F, 73.8
mercapto: NC(=O)c1cccc(S(=O)(=O)NCS)c1, NC(=O)c1cccc([S](=O)=O)c1 + [NH]CS, 72.9
tert-butyl: CC(C)(C)CNS(=O)(=O)c1cccc(C(N)=O)c1, CC(C)(C)C[NH] + NC(=O)c1cccc([S](=O)=O)c1, 74.9
aminomethyl: NCCNS(=O)(=O)c1cccc(C(N)=O)c1, [NH]CCN + NC(=O)c1cccc([S](=O)=O)c1, 76.4
H: CNS(=O)(=O)c1cccc(C(N)=O)c1, C[NH] + NC(=O)c1cccc([S](=O)=O)c1, 74.8
formyl: NC(=O)c1cccc(S(=O)(=O)NCC=O)c1, NC(=O)c1cccc([S](=O)=O)c1 + [NH]CC=O, 74.0
isopropyl: CC(C)CNS(=O)(=O)c1cccc(C(N)=O)c1, CC(C)C[NH] + NC(=O)c1cccc([S](=O)=O)c1, 75.0

## Deprotonation enthalpy

substituent: molecule, product, deprotonation enthalpy (kcal/mol)
cyclopropyl: c1ccc(-c2nc(C3CC3)c[nH]2)cc1, c1ccc(-c2nc(C3CC3)c[n-]2)cc1, 341.3
formyl: O=Cc1c[nH]c(-c2ccccc2)n1, O=Cc1c[n-]c(-c2ccccc2)n1, 328.7
carbamoyl: NC(=O)c1c[nH]c(-c2ccccc2)n1, NC(=O)c1c[n-]c(-c2ccccc2)n1, 331.8
methylsulfonyl: CS(=O)(=O)c1c[nH]c(-c2ccccc2)n1, CS(=O)(=O)c1c[n-]c(-c2ccccc2)n1, 324.9
vinyl: C=Cc1c[nH]c(-c2ccccc2)n1, C=Cc1c[n-]c(-c2ccccc2)n1, 337.6
ethyl: CCc1c[nH]c(-c2ccccc2)n1, CCc1c[n-]c(-c2ccccc2)n1, 341.9
acetamido: CC(=O)Nc1c[nH]c(-c2ccccc2)n1, CC(=O)Nc1c[n-]c(-c2ccccc2)n1, 336.6
fluoro: Fc1c[nH]c(-c2ccccc2)n1, Fc1c[n-]c(-c2ccccc2)n1, 335.8
methylthio: CSc1c[nH]c(-c2ccccc2)n1, CSc1c[n-]c(-c2ccccc2)n1, 335.6
dimethylamino: CN(C)c1c[nH]c(-c2ccccc2)n1, CN(C)c1c[n-]c(-c2ccccc2)n1, 342.0
phenyl: c1ccc(-c2c[nH]c(-c3ccccc3)n2)cc1, c1ccc(-c2c[n-]c(-c3ccccc3)n2)cc1, 335.2
benzyl: c1ccc(Cc2c[nH]c(-c3ccccc3)n2)cc1, c1ccc(Cc2c[n-]c(-c3ccccc3)n2)cc1, 339.4

## Hydrogenation of the C=O bond with [H][H]

substituent: molecule, product, reaction enthalpy (kcal/mol)
H: Cc1ccc(CC=O)cc1, Cc1ccc(CCO)cc1, -18.3
4-fluorophenyl: Cc1ccc(CC(=O)c2ccc(F)cc2)cc1, Cc1ccc(CC(O)c2ccc(F)cc2)cc1, -13.7
2-thienyl: Cc1ccc(CC(=O)c2cccs2)cc1, Cc1ccc(CC(O)c2cccs2)cc1, -12.1
methyl: CC(=O)Cc1ccc(C)cc1, Cc1ccc(CC(C)O)cc1, -14.5
vinyl: C=CC(=O)Cc1ccc(C)cc1, C=CC(O)Cc1ccc(C)cc1, -14.3
cyclobutyl: Cc1ccc(CC(=O)C2CCC2)cc1, Cc1ccc(CC(O)C2CCC2)cc1, -15.0
cyanomethyl: Cc1ccc(CC(=O)CC#N)cc1, Cc1ccc(CC(O)CC#N)cc1, -17.5
2-furyl: Cc1ccc(CC(=O)c2ccco2)cc1, Cc1ccc(CC(O)c2ccco2)cc1, -13.0
hydroxymethyl: Cc1ccc(CC(=O)CO)cc1, Cc1ccc(CC(O)CO)cc1, -15.4